Bond strengths, calculated (isolated molecules, 298.15 K, from a machine-learned potential, ±0.6 kcal/mol):

COC(=O)CN=C(COC(F)(F)F)OC:

bond	radicals formed	bond dissociation enthalpy (kcal/mol)
C-F	COC(=O)CN=C(CO[C](F)F)OC + [F]	128.2
C-O	COC(=O)CN=C(C[O])OC + F[C](F)F	103.5
C-O	C[O] + COC(COC(F)(F)F)=NC[C]=O	100.6
C-H	[CH2]OC(COC(F)(F)F)=NCC(=O)OC + [H]	100.0
C-H	[CH2]OC(=O)CN=C(COC(F)(F)F)OC + [H]	99.8
C-O	COC(=O)CN=[C]COC(F)(F)F + C[O]	98.3
C-H	COC(=O)CN=C([CH]OC(F)(F)F)OC + [H]	93.3
C-C	CO[C]=NCC(=O)OC + [CH2]OC(F)(F)F	92.9
C-O	[CH2]C(=NCC(=O)OC)OC + [O]C(F)(F)F	89.6
C-O	[CH3] + COC(COC(F)(F)F)=NCC([O])=O	89.2
C-H	COC(=O)[CH]N=C(COC(F)(F)F)OC + [H]	84.5
C-C	CO[C]=O + [CH2]N=C(COC(F)(F)F)OC	82.5
C-N	[CH2]C(=O)OC + COC(=[N])COC(F)(F)F	77.6
C-O	COC(=O)CN=C([O])COC(F)(F)F + [CH3]	73.3

Clc1ccc(C2CCC2c2ccco2)cc1:

bond	radicals formed	bond dissociation enthalpy (kcal/mol)
C-H	Clc1ccc(C2CCC2c2[c]cco2)cc1 + [H]	120.0
C-H	Clc1ccc(C2CCC2c2c[c]co2)cc1 + [H]	119.8
C-H	Clc1ccc(C2CCC2c2cc[c]o2)cc1 + [H]	119.7
C-C	Clc1ccc(C2[CH]CC2)cc1 + [c]1ccco1	114.8
C-H	Clc1[c]cc(C2CCC2c2ccco2)cc1 + [H]	114.1
C-H	Clc1c[c]c(C2CCC2c2ccco2)cc1 + [H]	112.3
C-C	Clc1cc[c]cc1 + [CH]1CCC1c1ccco1	106.6
C-H	Clc1ccc(C2C[CH]C2c2ccco2)cc1 + [H]	101.6
C-H	Clc1ccc(C2[CH]CC2c2ccco2)cc1 + [H]	100.7
C-Cl	[Cl] + [c]1ccc(C2CCC2c2ccco2)cc1	97.3
C-H	Clc1ccc([C]2CCC2c2ccco2)cc1 + [H]	87.3
C-H	Clc1ccc(C2CC[C]2c2ccco2)cc1 + [H]	86.0

c1ccc(C2CCOC2)cc1:

bond	radicals formed	bond dissociation enthalpy (kcal/mol)
C-H	[c]1ccc(C2CCOC2)cc1 + [H]	112.9
C-H	[c]1cccc(C2CCOC2)c1 + [H]	112.4
C-H	[c]1ccccc1C1CCOC1 + [H]	112.3
C-C	[c]1ccccc1 + [CH]1CCOC1	100.5
C-H	[CH]1COCC1c1ccccc1 + [H]	98.2
C-H	[CH]1CC(c2ccccc2)CO1 + [H]	93.6
C-H	[CH]1OCCC1c1ccccc1 + [H]	93.1
C-H	c1ccc([C]2CCOC2)cc1 + [H]	84.9